# Isomers (calculated, isolated molecules, 298.15 K)

## C12H16N6O5 (±1.4 kJ/mol)

| isomer | enthalpy above the lowest of these (kJ/mol) |
| --- | --- |
| CN(C)[C@H]1CCC[C@@H]1C(=O)C(=O)N/C(=C/c1nnon1)[N+](=O)[O-] | 15.5 |
| CN(C)[C@H]1CCC[C@H]1C(=O)C(=O)N/C(=C/c1nnon1)[N+](=O)[O-] | 11.4 |
| CN(C)[C@H]1CCC[C@@H]1C(=O)C(=O)N/C(=C\c1nnon1)[N+](=O)[O-] | 2.3 |
| CN(C)[C@H]1CCC[C@H]1C(=O)C(=O)N/C(=C\c1nnon1)[N+](=O)[O-] | 0.0 |

## C12H10N2O4S (±1.2 kJ/mol)

| isomer | enthalpy above the lowest of these (kJ/mol) |
| --- | --- |
| COC(=O)/C(=C/c1nnoc1C(C)=O)c1cccs1 | 9.0 |
| COC(=O)/C(=C\c1nnoc1C(C)=O)c1cccs1 | 0.0 |

## C9H11F3O2 (±3 kJ/mol)

| isomer | enthalpy above the lowest of these (kJ/mol) |
| --- | --- |
| C=C[C@H](O/C=C\C1CC1)OC(F)(F)F | 209.0 |
| C=C(C)/C=C/OCC(=C)OC(F)(F)F | 173.0 |
| O=C[C@H](/C=C\OC(F)(F)F)C1CCC1 | 143.6 |
| C=C[C@H](C=O)C[C@H](C=C)OC(F)(F)F | 119.7 |
| C=C(CO/C=C/C(F)(F)F)CC(C)=O | 113.0 |
| C#CCCC(=O)O[C@H](C)CC(F)(F)F | 86.2 |
| O=C(CCC(=O)C(F)(F)F)C1CCC1 | 77.3 |
| O=C(CC1CCC1)C(=O)CC(F)(F)F | 76.8 |
| O=C(/C=C(\O)C1CCC1)CC(F)(F)F | 41.8 |
| CC(C)(C)c1ccc(OC(F)(F)F)o1 | 25.6 |
| C=C[C@H](C[C@@H](C=C)C(F)(F)F)C(=O)O | 20.4 |
| CC(=O)[C@H]1C=CCC[C@@H]1OC(F)(F)F | 0.0 |

## C4H4FNO (±0.7 kJ/mol)

| isomer | enthalpy above the lowest of these (kJ/mol) |
| --- | --- |
| N#C/C=C(/O)CF | 8.3 |
| N#C/C=C(\O)CF | 0.0 |

## C6H13NO2S2 (±2 kJ/mol)

| isomer | enthalpy above the lowest of these (kJ/mol) |
| --- | --- |
| CN[C@H]1CCS[C@@H]1S(C)(=O)=O | 76.7 |
| O=S(=O)(CS)C1CCNCC1 | 71.6 |
| CS[C@H]1CCN(S(C)(=O)=O)C1 | 68.3 |
| NS(=O)(=O)[C@H]1CCCCCS1 | 31.3 |
| CS[C@H]1CCC[C@@H]1S(N)(=O)=O | 25.1 |
| NS(=O)(=O)C[C@H]1CCCCS1 | 13.6 |
| NS(=O)(=O)[C@H]1CCCC[C@H]1S | 3.1 |
| C[C@H]1CC[C@H](S(N)(=O)=O)CS1 | 0.0 |

## C10H8N2O2 (±3 kJ/mol)

| isomer | enthalpy above the lowest of these (kJ/mol) |
| --- | --- |
| O=[N+]([O-])Cc1ccc2cccnc2c1 | 307.7 |
| COC(=O)c1cccc2cnncc12 | 145.6 |
| COC(=O)c1ccc2cnncc2c1 | 134.7 |
| Cc1nc2ncccc2cc1C(=O)O | 0.0 |

## C14H18N2O (±1.1 kJ/mol)

| isomer | enthalpy above the lowest of these (kJ/mol) |
| --- | --- |
| CC(=O)N[C@H]1C=CCC[C@H]1c1ccc(N)cc1 | 1.7 |
| CC(=O)N[C@H]1C=CCC[C@@H]1c1ccc(N)cc1 | 0.0 |

## C7H7ClN2O2 (±2 kJ/mol)

| isomer | enthalpy above the lowest of these (kJ/mol) |
| --- | --- |
| COc1nc(Cl)cc(C(C)=O)n1 | 69.0 |
| COc1c(C(N)=O)ccnc1Cl | 60.8 |
| COC(=O)c1cc(Cl)cc(N)n1 | 15.9 |
| CC(=O)Oc1cc(C)nc(Cl)n1 | 14.7 |
| NC(=O)c1cc(CO)cc(Cl)n1 | 0.0 |